Conformers, calculated (gas phase, atoms numbered as in the SMILES, hydrogens last, ±0.4 kJ/mol)

N#C[C@H]1[C@@H]2[C@H](CN[C@H]1F)CSC[C@H]2F

conformer: shape | ΔE (kJ/mol)
- 1: C2 on C3 equatorial; C13 on C4 axial; C10 on C5 equatorial; F9 on C8 axial; C3 on C4 equatorial; C6 on C5 axial; F14 on C13 equatorial | 0.00
- 2: differs in other angles | 21.90
- 3: differs in other angles | 28.00

N#C[C@H]1[C@H](N)[C@H]1CCO

- 1: C3-C4-N5-H12 88°; C4-C6-C7-C8 159°; C6-C7-C8-O9 -56°; C7-C8-O9-H19 -56° | 0.00
- 2: C3-C4-N5-H12 90°; C4-C6-C7-C8 154°; C6-C7-C8-O9 62°; C7-C8-O9-H19 -177° | 0.16
- 3: C3-C4-N5-H12 90°; C4-C6-C7-C8 -87°; C6-C7-C8-O9 61°; C7-C8-O9-H19 69° | 3.04
- 4: C3-C4-N5-H12 92°; C4-C6-C7-C8 -83°; C6-C7-C8-O9 -59°; C7-C8-O9-H19 -68° | 3.59
- 5: C3-C4-N5-H12 89°; C4-C6-C7-C8 152°; C6-C7-C8-O9 175°; C7-C8-O9-H19 172° | 4.43

N#C[C@H]1[C@@H](N)[C@H]1CCO

- 1: C3-C4-N5-H12 21°; C4-C6-C7-C8 -79°; C6-C7-C8-O9 77°; C7-C8-O9-H19 -37°; hydrogen bond O9-H···N5 2.01 Å | 0.00
- 2: C3-C4-N5-H12 -83°; C4-C6-C7-C8 159°; C6-C7-C8-O9 -56°; C7-C8-O9-H19 -56° | 3.21
- 3: C3-C4-N5-H12 120°; C4-C6-C7-C8 -89°; C6-C7-C8-O9 65°; C7-C8-O9-H19 -179°; hydrogen bond N5-H···O9 2.21 Å | 4.18
- 4: C3-C4-N5-H12 -81°; C4-C6-C7-C8 156°; C6-C7-C8-O9 60°; C7-C8-O9-H19 -178° | 4.95
- 5: C3-C4-N5-H12 38°; C4-C6-C7-C8 160°; C6-C7-C8-O9 59°; C7-C8-O9-H19 72° | 6.91

N#C[C@H]1[C@@H](N)[C@@H]1CCO

- 1: C3-C4-N5-H12 -83°; C4-C6-C7-C8 83°; C6-C7-C8-O9 -63°; C7-C8-O9-H19 68° | 0.00
- 2: C3-C4-N5-H12 44°; C4-C6-C7-C8 -155°; C6-C7-C8-O9 -62°; C7-C8-O9-H19 174° | 2.87
- 3: C3-C4-N5-H12 -83°; C4-C6-C7-C8 -154°; C6-C7-C8-O9 65°; C7-C8-O9-H19 -74° | 4.82
- 4: C3-C4-N5-H12 -80°; C4-C6-C7-C8 76°; C6-C7-C8-O9 60°; C7-C8-O9-H19 -82° | 5.19
- 5: C3-C4-N5-H12 -81°; C4-C6-C7-C8 -149°; C6-C7-C8-O9 69°; C7-C8-O9-H19 -173° | 5.59

N#C[C@H]1[C@H]2OCC[C@H]2O[C@@H]1/N=C/[C@@H]1C[C@H]1CO

- 1: O9-C10-N11-C12 132°; N11-C12-C13-C14 -147°; C14-C15-C16-O17 152°; C15-C16-O17-H33 -54° | 0.00
- 2: O9-C10-N11-C12 132°; N11-C12-C13-C14 -145°; C14-C15-C16-O17 -85°; C15-C16-O17-H33 55° | 1.57
- 3: O9-C10-N11-C12 129°; N11-C12-C13-C14 26°; C14-C15-C16-O17 33°; C15-C16-O17-H33 179° | 2.92
- 4: O9-C10-N11-C12 131°; N11-C12-C13-C14 -146°; C14-C15-C16-O17 -84°; C15-C16-O17-H33 -173° | 4.67

N#C[C@H]1[C@H]2OCC[C@H]2O[C@@H]1/N=C/[C@@H]1C[C@@H]1CO

- 1: O9-C10-N11-C12 120°; N11-C12-C13-C14 -4°; C14-C15-C16-O17 -144°; C15-C16-O17-H33 159°; hydrogen bond O17-H···N1 2.20 Å | 0.00
- 2: O9-C10-N11-C12 117°; N11-C12-C13-C14 105°; C14-C15-C16-O17 -147°; C15-C16-O17-H33 66°; hydrogen bond O17-H···N11 2.01 Å | 0.46
- 3: O9-C10-N11-C12 130°; N11-C12-C13-C14 102°; C14-C15-C16-O17 -147°; C15-C16-O17-H33 71°; hydrogen bond O17-H···N11 2.03 Å | 6.46
- 4: O9-C10-N11-C12 116°; N11-C12-C13-C14 105°; C14-C15-C16-O17 -147°; C15-C16-O17-H33 66°; hydrogen bond O17-H···N11 1.99 Å | 11.11
- 5: O9-C10-N11-C12 6°; N11-C12-C13-C14 -149°; C14-C15-C16-O17 -21°; C15-C16-O17-H33 179° | 17.63